**Electron affinities of radicals (calculated, isolated molecules, 298.15 K, machine-learned potential, ±1.9 kJ/mol)**

{"radical": "[C]#CCC1CSCS1", "anion": "[C-]#CCC1CSCS1", "electron_affinity_kj_per_mol": 311.0}